Geometry, calculated (isolated molecules, Å, at the energy minimum):

24
C8H13ClO2
H 1.44 0.28 -2.70
H -2.24 -0.86 1.65
C 0.75 -2.80 -1.96
C -0.79 2.81 1.36
C -0.42 0.14 -0.12
C -1.28 -0.66 2.10
C 0.73 -0.13 -0.73
H -1.51 3.58 1.59
O -1.36 1.59 1.57
H -0.15 -0.49 -2.64
C 0.44 3.08 0.95
C -0.54 0.44 1.34
H 1.33 -3.69 -2.18
H 0.72 4.12 0.86
H -1.41 -0.37 3.14
H -1.36 0.11 -0.67
H 1.66 -0.11 -0.17
H 0.55 -2.76 -0.88
Cl -0.34 -2.17 2.08
H 0.44 0.59 1.79
H -0.20 -2.85 -2.49
O 1.52 -1.70 -2.39
C 0.85 -0.47 -2.18
H 1.17 2.34 0.69
SMILES: C=CO[C@H](/C=C/COC)CCl